**Reaction enthalpies from bond strengths (computed, isolated molecules, 298.15 K, bond dissociation enthalpies in kcal/mol, machine-learned potential, ±0.5 kcal/mol)**

FC(F)(F)CCCCC1CC1 + Cl -> ClCCC1CC1 + CCC(F)(F)F: ΔH 5.1 kcal/mol
  broken: C-C in FC(F)(F)CCCCC1CC1 90.2, Cl-H in Cl 103.0
  formed: C-Cl in ClCCC1CC1 85.2, C-H in CCC(F)(F)F 102.9